Geometry and vibrations of C[C@H](CF)CC(N)=O, C5H10FNO, calculated (isolated molecules, Å, at the energy minimum)

18
C[C@H](CF)CC(N)=O
C -0.504 -0.652 0.170
H -0.363 -1.169 -0.780
C -1.361 1.429 -0.941
H -1.232 2.505 -1.052
C 0.404 -1.231 1.236
H -0.372 1.316 0.970
N 0.765 -2.527 1.049
H 1.372 -2.955 1.724
H 0.553 -3.013 0.200
H -2.361 1.248 -0.547
F 1.289 0.535 -1.761
C 1.092 1.146 -0.520
H 1.854 0.762 0.156
H -1.298 0.978 -1.931
H 1.236 2.217 -0.663
C -0.302 0.848 -0.014
H -1.531 -0.842 0.491
O 0.760 -0.594 2.211

Harmonic vibrations (cm^-1): 24, 62, 139, 170, 184, 222, 248, 329, 369, 442, 524, 594, 614, 675, 842, 871, 915, 966, 987, 1011, 1076, 1112, 1161, 1182, 1231, 1277, 1280, 1360, 1387, 1408, 1424, 1432, 1472, 1503, 1514, 1527, 1629, 1762, 3039, 3044, 3059, 3068, 3093, 3116, 3120, 3124, 3611, 3754
Zero-point energy: 400 kJ/mol
Entropy at 298.15 K (vibrations below 60 cm^-1 counted as 60): 398.4 J/(mol K)
Rotational constants (GHz): 3.043, 1.278, 1.155